## Conformers of CC(=O)N[C@H]1CCC=C1[SiH3] (calculated, isolated molecules, atoms numbered as in the SMILES, hydrogens last, ±0.1 kcal/mol)

conformer,shape,ΔE (kcal/mol)
1,C1-C2-N4-C5 179°; C2-N4-C5-C6 83°,0.00
2,C1-C2-N4-C5 -179°; C2-N4-C5-C6 79°,0.01
3,C1-C2-N4-C5 -175°; C2-N4-C5-C6 -54°,1.12